## Bond strengths, computed (gas phase, 298.15 K, ±0.02 eV)

### NC(=O)c1ccnc([N+](=O)[O-])n1

bond	radicals formed	bond dissociation enthalpy (eV)
C-N	NC(=O)c1ccn[c]n1 + O=[N+][O-]	2.763
C-C	N[C]=O + O=[N+]([O-])c1n[c]ccn1	4.333
C-N	[NH2] (amino radical) + O=[C]c1ccnc([N+](=O)[O-])n1	4.684
C-H	NC(=O)c1c[c]nc([N+](=O)[O-])n1 + [H] (hydrogen atom)	4.735
C-H	NC(=O)c1[c]cnc([N+](=O)[O-])n1 + [H] (hydrogen atom)	5.124
N-H	[NH]C(=O)c1ccnc([N+](=O)[O-])n1 + [H] (hydrogen atom)	5.133

### NC(=O)c1nccc(C=O)n1

bond	radicals formed	bond dissociation enthalpy (eV)
C-C	NC(=O)c1n[c]ccn1 + [CH]=O (formyl radical)	3.975
C-H	NC(=O)c1nccc([C]=O)n1 + [H] (hydrogen atom)	4.085
C-C	N[C]=O + O=Cc1ccn[c]n1	4.192
C-N	[NH2] (amino radical) + O=[C]c1nccc(C=O)n1	4.447
C-H	NC(=O)c1n[c]cc(C=O)n1 + [H] (hydrogen atom)	4.682
N-H	[NH]C(=O)c1nccc(C=O)n1 + [H] (hydrogen atom)	5.027
C-H	NC(=O)c1nc[c]c(C=O)n1 + [H] (hydrogen atom)	5.064